Bond dissociation enthalpies, calculated (isolated molecules, 298.15 K, from a machine-learned potential, ±0.5 kcal/mol):

**O=C1CC(C2CC2)CO1**

| bond | radicals formed | bond dissociation enthalpy (kcal/mol) |
| --- | --- | --- |
| C-H | O=C1CC(C2[CH]C2)CO1 + [H] | 109.1 |
| C-H | O=C1CC([C]2CC2)CO1 + [H] | 106.9 |
| C-C | O=C1C[CH]CO1 + [CH]1CC1 | 97.6 |
| C-H | O=C1CC(C2CC2)[CH]O1 + [H] | 97.3 |
| C-H | O=C1[CH]C(C2CC2)CO1 + [H] | 95.8 |
| C-H | O=C1C[C](C2CC2)CO1 + [H] | 95.4 |

**O=C1CC(C2CCC2)CO1**

| bond | radicals formed | bond dissociation enthalpy (kcal/mol) |
| --- | --- | --- |
| C-H | O=C1CC(C2[CH]CC2)CO1 + [H] | 100.4 |
| C-H | O=C1CC(C2C[CH]C2)CO1 + [H] | 100.0 |
| C-H | O=C1CC([C]2CCC2)CO1 + [H] | 98.9 |
| C-H | O=C1CC(C2CCC2)[CH]O1 + [H] | 97.2 |
| C-H | O=C1C[C](C2CCC2)CO1 + [H] | 96.7 |
| C-H | O=C1[CH]C(C2CCC2)CO1 + [H] | 95.9 |
| C-C | O=C1C[CH]CO1 + [CH]1CCC1 | 89.8 |

**O=C1CC(C2CO2)CO1**

| bond | radicals formed | bond dissociation enthalpy (kcal/mol) |
| --- | --- | --- |
| C-H | O=C1CC(C2[CH]O2)CO1 + [H] | 104.5 |
| C-H | O=C1CC([C]2CO2)CO1 + [H] | 102.8 |
| C-H | O=C1CC(C2CO2)[CH]O1 + [H] | 97.7 |
| C-H | O=C1[CH]C(C2CO2)CO1 + [H] | 96.3 |
| C-H | O=C1C[C](C2CO2)CO1 + [H] | 96.2 |
| C-C | O=C1C[CH]CO1 + [CH]1CO1 | 94.8 |

**O=C1CC(CCO)CO1**

| bond | radicals formed | bond dissociation enthalpy (kcal/mol) |
| --- | --- | --- |
| O-H | [O]CCC1COC(=O)C1 + [H] | 105.4 |
| C-H | O=C1CC([CH]CO)CO1 + [H] | 100.1 |
| C-H | O=C1CC(CCO)[CH]O1 + [H] | 97.5 |
| C-H | O=C1C[C](CCO)CO1 + [H] | 97.0 |
| C-H | O=C1[CH]C(CCO)CO1 + [H] | 95.8 |
| C-H | O=C1CC(C[CH]O)CO1 + [H] | 95.1 |
| C-O | [CH2]CC1COC(=O)C1 + [OH] | 94.6 |
| C-C | O=C1C[CH]CO1 + [CH2]CO | 89.0 |
| C-C | [CH2]C1COC(=O)C1 + [CH2]O | 87.8 |

**O=C1CC(CCl)CO1**

| bond | radicals formed | bond dissociation enthalpy (kcal/mol) |
| --- | --- | --- |
| C-H | O=C1CC(CCl)[CH]O1 + [H] | 97.7 |
| C-H | O=C1CC([CH]Cl)CO1 + [H] | 97.4 |
| C-H | O=C1[CH]C(CCl)CO1 + [H] | 96.2 |
| C-H | O=C1C[C](CCl)CO1 + [H] | 96.1 |
| C-C | O=C1C[CH]CO1 + [CH2]Cl | 86.9 |
| C-Cl | [CH2]C1COC(=O)C1 + [Cl] | 85.1 |

**O=C1CC(CF)CO1**

| bond | radicals formed | bond dissociation enthalpy (kcal/mol) |
| --- | --- | --- |
| C-F | [CH2]C1COC(=O)C1 + [F] | 113.2 |
| C-H | O=C1CC([CH]F)CO1 + [H] | 99.9 |
| C-H | O=C1C[C](CF)CO1 + [H] | 98.2 |
| C-H | O=C1CC(CF)[CH]O1 + [H] | 97.9 |
| C-H | O=C1[CH]C(CF)CO1 + [H] | 96.3 |
| C-C | O=C1C[CH]CO1 + [CH2]F | 90.2 |